## Bond lengths and angles, calculated (gas phase, atoms numbered as in the SMILES, hydrogens last)

### COC/C=C/CF

| bond | length (Å) |
| --- | --- |
| C1-O2 | 1.408 |
| O2-C3 | 1.406 |
| C3-C4 | 1.491 |
| C4=C5 | 1.329 |
| C5-C6 | 1.489 |
| C6-F7 | 1.385 |
| C1-H8 | 1.086 |
| C1-H9 | 1.094 |
| C1-H10 | 1.094 |
| C3-H11 | 1.099 |
| C3-H12 | 1.099 |
| C4-H13 | 1.083 |
| C5-H14 | 1.083 |
| C6-H15 | 1.091 |
| C6-H16 | 1.091 |

| angle | value (degrees) |
| --- | --- |
| C1-O2-C3 | 111.3 |
| O2-C3-C4 | 110.8 |
| C3-C4-C5 | 124.1 |
| C4-C5-C6 | 123.8 |
| C5-C6-F7 | 111.5 |

### COC/C=C\F

| bond | length (Å) |
| --- | --- |
| C1-O2 | 1.412 |
| O2-C3 | 1.415 |
| C3-C4 | 1.498 |
| C4=C5 | 1.325 |
| C5-F6 | 1.344 |
| C1-H7 | 1.094 |
| C1-H8 | 1.086 |
| C1-H9 | 1.093 |
| C3-H10 | 1.088 |
| C3-H11 | 1.093 |
| C4-H12 | 1.081 |
| C5-H13 | 1.079 |

| angle | value (degrees) |
| --- | --- |
| C1-O2-C3 | 112.1 |
| O2-C3-C4 | 112.0 |
| C3-C4-C5 | 125.1 |
| C4-C5-F6 | 122.1 |

### COC/C=C/O

| bond | length (Å) |
| --- | --- |
| C1-O2 | 1.410 |
| O2-C3 | 1.418 |
| C3-C4 | 1.494 |
| C4=C5 | 1.332 |
| C5-O6 | 1.359 |
| C1-H7 | 1.095 |
| C1-H8 | 1.092 |
| C1-H9 | 1.086 |
| C3-H10 | 1.097 |
| C3-H11 | 1.089 |
| C4-H12 | 1.085 |
| C5-H13 | 1.081 |
| O6-H14 | 0.961 |

| angle | value (degrees) |
| --- | --- |
| C1-O2-C3 | 112.4 |
| O2-C3-C4 | 113.2 |
| C3-C4-C5 | 122.1 |
| C4-C5-O6 | 126.7 |

### COC/C=C/Oc1ccccc1

| bond | length (Å) |
| --- | --- |
| C1-O2 | 1.410 |
| O2-C3 | 1.417 |
| C3-C4 | 1.494 |
| C4=C5 | 1.329 |
| C5-O6 | 1.367 |
| O6-C7 | 1.373 |
| C7:C8 | 1.390 |
| C8:C9 | 1.393 |
| C9:C10 | 1.388 |
| C10:C11 | 1.393 |
| C11:C12 | 1.387 |
| C12:C7 | 1.391 |
| C1-H13 | 1.095 |
| C1-H14 | 1.086 |
| C1-H15 | 1.093 |
| C3-H16 | 1.097 |
| C3-H17 | 1.089 |
| C4-H18 | 1.082 |
| C5-H19 | 1.085 |
| C8-H20 | 1.080 |
| C9-H21 | 1.081 |
| C10-H22 | 1.080 |
| C11-H23 | 1.081 |
| C12-H24 | 1.080 |

| angle | value (degrees) |
| --- | --- |
| C1-O2-C3 | 112.5 |
| O2-C3-C4 | 112.9 |
| C3-C4-C5 | 121.8 |
| C4-C5-O6 | 121.6 |
| C5-O6-C7 | 117.1 |
| O6-C7-C8 | 122.9 |
| O6-C7-C12 | 116.3 |
| C8-C7-C12 | 120.8 |
| C7-C8-C9 | 119.1 |
| C8-C9-C10 | 120.7 |
| C9-C10-C11 | 119.5 |
| C10-C11-C12 | 120.5 |
| C11-C12-C7 | 119.5 |

### COC/C=C\Oc1ccccc1

| bond | length (Å) |
| --- | --- |
| C1-O2 | 1.411 |
| O2-C3 | 1.418 |
| C3-C4 | 1.497 |
| C4=C5 | 1.331 |
| C5-O6 | 1.370 |
| O6-C7 | 1.373 |
| C7:C8 | 1.390 |
| C8:C9 | 1.393 |
| C9:C10 | 1.388 |
| C10:C11 | 1.393 |
| C11:C12 | 1.387 |
| C12:C7 | 1.391 |
| C1-H13 | 1.093 |
| C1-H14 | 1.094 |
| C1-H15 | 1.086 |
| C3-H16 | 1.088 |
| C3-H17 | 1.093 |
| C4-H18 | 1.081 |
| C5-H19 | 1.083 |
| C8-H20 | 1.080 |
| C9-H21 | 1.081 |
| C10-H22 | 1.080 |
| C11-H23 | 1.081 |
| C12-H24 | 1.080 |

| angle | value (degrees) |
| --- | --- |
| C1-O2-C3 | 111.9 |
| O2-C3-C4 | 111.9 |
| C3-C4-C5 | 124.8 |
| C4-C5-O6 | 121.7 |
| C5-O6-C7 | 117.0 |
| O6-C7-C8 | 122.8 |
| O6-C7-C12 | 116.3 |
| C8-C7-C12 | 120.8 |
| C7-C8-C9 | 119.1 |
| C8-C9-C10 | 120.7 |
| C9-C10-C11 | 119.5 |
| C10-C11-C12 | 120.5 |
| C11-C12-C7 | 119.4 |